Calculated enthalpies of isomers of C11H11NO2 (gas phase, 298.15 K, ±0.2 kcal/mol):

isomer	enthalpy above the lowest of these (kcal/mol)
CC(=O)N/C=C\c1cccc(C=O)c1	0.1
CC(=O)N/C=C/c1cccc(C=O)c1	0.0